**Reaction energies, computed (isolated molecules, 298.15 K, from a machine-learned potential, ±0.03 eV)**

| reaction | type | reaction enthalpy (eV) |
| --- | --- | --- |
| Cc1cc2ccc(C(C)(C)C)cc2o1 + chlorine, ClCl -> Cc1cc2ccc(C(C)(C)CCl)cc2o1 + hydrogen chloride, Cl | chlorination of a saturated carbon | -1.246 |
| Cc1cc2ccc(C(C)(C)C)cc2o1 + methane, C -> isobutane, CC(C)C + Cc1ccc2cc(C)oc2c1 | exchange of groups with methane | 0.139 |
| Cc1cc2ccc(C(C)(C)C)cc2o1 + methane, C -> ethane, CC + Cc1cc2ccc(C(C)C)cc2o1 | exchange of groups with methane | 0.167 |
| Cc1cc2ccc(C(C)(C)C)cc2o1 + nitric acid, O[N+](=O)[O-] -> Cc1cc2cc([N+](=O)[O-])c(C(C)(C)C)cc2o1 + water, O | nitration of the aromatic ring with nitric acid | -1.031 |
| Cc1cc2ccc(C(C)(C)C)cc2o1 + nitric acid, O[N+](=O)[O-] -> Cc1oc2cc(C(C)(C)C)ccc2c1[N+](=O)[O-] + water, O | nitration of the aromatic ring with nitric acid | -1.254 |
| Cc1cc2ccc(C(C)(C)C)cc2o1 + chlorine, ClCl -> Cc1cc2c(Cl)cc(C(C)(C)C)cc2o1 + hydrogen chloride, Cl | chlorination of the aromatic ring | -1.309 |
| Cc1cc2ccc(C(C)(C)C)cc2o1 + chlorine, ClCl -> Cc1oc2cc(C(C)(C)C)ccc2c1Cl + hydrogen chloride, Cl | chlorination of the aromatic ring | -1.176 |
| Cc1cc2ccc(C(C)(C)C)cc2o1 + chlorine, ClCl -> CC(C)(C)c1ccc2cc(CCl)oc2c1 + hydrogen chloride, Cl | chlorination of a saturated carbon | -1.096 |
| Cc1cc2ccc(C(F)(F)F)cc2o1 + nitric acid, O[N+](=O)[O-] -> Cc1cc2c([N+](=O)[O-])cc(C(F)(F)F)cc2o1 + water, O | nitration of the aromatic ring with nitric acid | -1.265 |
| Cc1cc2ccc(C(F)(F)F)cc2o1 + methane, C -> Cc1ccc2cc(C)oc2c1 + fluoroform, FC(F)F | exchange of groups with methane | 0.264 |
| Cc1cc2ccc(C(F)(F)F)cc2o1 + chlorine, ClCl -> FC(F)(F)c1ccc2cc(CCl)oc2c1 + hydrogen chloride, Cl | chlorination of a saturated carbon | -1.064 |
| Cc1cc2ccc(C(F)(F)F)cc2o1 + nitric acid, O[N+](=O)[O-] -> Cc1cc2cc([N+](=O)[O-])c(C(F)(F)F)cc2o1 + water, O | nitration of the aromatic ring with nitric acid | -0.971 |
| Cc1cc2ccc(C(F)(F)F)cc2o1 + chlorine, ClCl -> Cc1cc2cc(Cl)c(C(F)(F)F)cc2o1 + hydrogen chloride, Cl | chlorination of the aromatic ring | -1.109 |
| Cc1cc2ccc(C(F)(F)F)cc2o1 + chlorine, ClCl -> Cc1cc2ccc(C(F)(F)F)c(Cl)c2o1 + hydrogen chloride, Cl | chlorination of the aromatic ring | -1.067 |
| Cc1cc2ccc(C3CC3)cc2o1 + chlorine, ClCl -> Cc1cc2c(Cl)cc(C3CC3)cc2o1 + hydrogen chloride, Cl | chlorination of the aromatic ring | -1.304 |
| Cc1cc2ccc(C3CC3)cc2o1 + chlorine, ClCl -> Cc1oc2cc(C3CC3)ccc2c1Cl + hydrogen chloride, Cl | chlorination of the aromatic ring | -1.190 |
| Cc1cc2ccc(C3CC3)cc2o1 + hydrogen, [H][H] -> Cc1cc2ccc(C(C)C)cc2o1 | opening of the three-membered ring with hydrogen | -1.590 |
| Cc1cc2ccc(C3CC3)cc2o1 + hydrogen, [H][H] -> CCCc1ccc2cc(C)oc2c1 | opening of the three-membered ring with hydrogen | -1.553 |
| Cc1cc2ccc(C3CC3)cc2o1 + chlorine, ClCl -> Cc1cc2ccc(C3CC3Cl)cc2o1 + hydrogen chloride, Cl | chlorination of a saturated carbon | -1.212 |
| Cc1cc2ccc(C3CC3)cc2o1 + nitric acid, O[N+](=O)[O-] -> Cc1cc2cc([N+](=O)[O-])c(C3CC3)cc2o1 + water, O | nitration of the aromatic ring with nitric acid | -1.233 |
| Cc1cc2ccc(C3CC3)cc2o1 + nitric acid, O[N+](=O)[O-] -> Cc1oc2cc(C3CC3)ccc2c1[N+](=O)[O-] + water, O | nitration of the aromatic ring with nitric acid | -1.250 |
| Cc1cc2ccc(C3CC3)cc2o1 + chlorine, ClCl -> Cc1cc2ccc(C3(Cl)CC3)cc2o1 + hydrogen chloride, Cl | chlorination of a saturated carbon | -1.246 |
| Cc1cc2ccc(C=O)cc2o1 + nitric acid, O[N+](=O)[O-] -> Cc1oc2cc(C=O)ccc2c1[N+](=O)[O-] + water, O | nitration of the aromatic ring with nitric acid | -1.185 |
| Cc1cc2ccc(C=O)cc2o1 + methylamine, CN -> CN=Cc1ccc2cc(C)oc2c1 + water, O | imine formation with methylamine | -0.196 |
| Cc1cc2ccc(C=O)cc2o1 + nitric acid, O[N+](=O)[O-] -> Cc1cc2c([N+](=O)[O-])cc(C=O)cc2o1 + water, O | nitration of the aromatic ring with nitric acid | -1.292 |
| Cc1cc2ccc(C=O)cc2o1 + hydrogen peroxide, OO -> Cc1cc2ccc(C(=O)O)cc2o1 + water, O | oxidation of the C(=O)-H group with hydrogen peroxide | -3.770 |
| Cc1cc2ccc(C=O)cc2o1 + methanol, CO -> COC(O)c1ccc2cc(C)oc2c1 | addition of methanol to the carbonyl group | -0.319 |
| Cc1cc2ccc(C=O)cc2o1 + water, O -> Cc1cc2ccc(C(O)O)cc2o1 | hydration of the carbonyl group | -0.109 |
| Cc1cc2ccc(C=O)cc2o1 + hydrogen, [H][H] -> Cc1cc2ccc(CO)cc2o1 | hydrogenation of the C=O bond | -0.556 |
| Cc1cc2ccc(C=O)cc2o1 + chlorine, ClCl -> Cc1cc2c(Cl)cc(C=O)cc2o1 + hydrogen chloride, Cl | chlorination of the aromatic ring | -1.264 |
| Cc1cc2ccc(CN)cc2o1 + nitric acid, O[N+](=O)[O-] -> Cc1cc2cc([N+](=O)[O-])c(CN)cc2o1 + water, O | nitration of the aromatic ring with nitric acid | -1.268 |
| Cc1cc2ccc(CN)cc2o1 + nitric acid, O[N+](=O)[O-] -> Cc1cc2c([N+](=O)[O-])cc(CN)cc2o1 + water, O | nitration of the aromatic ring with nitric acid | -1.373 |
| Cc1cc2ccc(CN)cc2o1 + chlorine, ClCl -> Cc1cc2cc(Cl)c(CN)cc2o1 + hydrogen chloride, Cl | chlorination of the aromatic ring | -1.297 |
| Cc1cc2ccc(CN)cc2o1 + chlorine, ClCl -> NCc1ccc2cc(CCl)oc2c1 + hydrogen chloride, Cl | chlorination of a saturated carbon | -1.088 |
| Cc1cc2ccc(CN)cc2o1 + methane, C -> methylamine, CN + Cc1ccc2cc(C)oc2c1 | exchange of groups with methane | 0.182 |
| Cc1cc2ccc(CN)cc2o1 + chlorine, ClCl -> Cc1cc2ccc(C(N)Cl)cc2o1 + hydrogen chloride, Cl | chlorination of a saturated carbon | -1.488 |
| Cc1cc2ccc(CN)cc2o1 + chlorine, ClCl -> Cc1cc2c(Cl)cc(CN)cc2o1 + hydrogen chloride, Cl | chlorination of the aromatic ring | -1.297 |
| Cc1cc2ccc(F)cc2o1 + nitric acid, O[N+](=O)[O-] -> Cc1cc2c([N+](=O)[O-])cc(F)cc2o1 + water, O | nitration of the aromatic ring with nitric acid | -1.283 |
| Cc1cc2ccc(F)cc2o1 + nitric acid, O[N+](=O)[O-] -> Cc1cc2ccc(F)c([N+](=O)[O-])c2o1 + water, O | nitration of the aromatic ring with nitric acid | -0.863 |
| Cc1cc2ccc(F)cc2o1 + chlorine, ClCl -> Cc1cc2cc(Cl)c(F)cc2o1 + hydrogen chloride, Cl | chlorination of the aromatic ring | -1.140 |
| Cc1cc2ccc(F)cc2o1 + chlorine, ClCl -> Fc1ccc2cc(CCl)oc2c1 + hydrogen chloride, Cl | chlorination of a saturated carbon | -1.081 |
| Cc1cc2ccc(F)cc2o1 + chlorine, ClCl -> Cc1cc2c(Cl)cc(F)cc2o1 + hydrogen chloride, Cl | chlorination of the aromatic ring | -1.259 |
| Cc1cc2ccc(N(C)C)cc2o1 + nitric acid, O[N+](=O)[O-] -> Cc1cc2ccc(N(C)C)c([N+](=O)[O-])c2o1 + water, O | nitration of the aromatic ring with nitric acid | -0.969 |
| Cc1cc2ccc(N(C)C)cc2o1 + chlorine, ClCl -> Cc1cc2ccc(N(C)CCl)cc2o1 + hydrogen chloride, Cl | chlorination of a saturated carbon | -1.450 |
| Cc1cc2ccc(N(C)C)cc2o1 + nitric acid, O[N+](=O)[O-] -> Cc1cc2cc([N+](=O)[O-])c(N(C)C)cc2o1 + water, O | nitration of the aromatic ring with nitric acid | -1.104 |
| Cc1cc2ccc(N(C)C)cc2o1 + chlorine, ClCl -> CN(C)c1ccc2cc(CCl)oc2c1 + hydrogen chloride, Cl | chlorination of a saturated carbon | -1.116 |
| Cc1cc2ccc(N(C)C)cc2o1 + chlorine, ClCl -> Cc1cc2c(Cl)cc(N(C)C)cc2o1 + hydrogen chloride, Cl | chlorination of the aromatic ring | -1.313 |
| Cc1cc2ccc(O)cc2o1 + chlorine, ClCl -> Cc1cc2c(Cl)cc(O)cc2o1 + hydrogen chloride, Cl | chlorination of the aromatic ring | -1.281 |
| Cc1cc2ccc(O)cc2o1 + nitric acid, O[N+](=O)[O-] -> Cc1cc2ccc(O)c([N+](=O)[O-])c2o1 + water, O | nitration of the aromatic ring with nitric acid | -1.302 |
| Cc1cc2ccc(O)cc2o1 + nitric acid, O[N+](=O)[O-] -> Cc1cc2cc([N+](=O)[O-])c(O)cc2o1 + water, O | nitration of the aromatic ring with nitric acid | -1.490 |
| Cc1cc2ccc(O)cc2o1 + chlorine, ClCl -> Cc1cc2cc(Cl)c(O)cc2o1 + hydrogen chloride, Cl | chlorination of the aromatic ring | -1.320 |
| Cc1cc2ccc(O)cc2o1 + chlorine, ClCl -> Oc1ccc2cc(CCl)oc2c1 + hydrogen chloride, Cl | chlorination of a saturated carbon | -1.096 |
| Cc1cc2ccc(S(C)(=O)=O)cc2o1 + nitric acid, O[N+](=O)[O-] -> Cc1cc2cc([N+](=O)[O-])c(S(C)(=O)=O)cc2o1 + water, O | nitration of the aromatic ring with nitric acid | -1.004 |
| Cc1cc2ccc(S(C)(=O)=O)cc2o1 + chlorine, ClCl -> Cc1cc2c(Cl)cc(S(C)(=O)=O)cc2o1 + hydrogen chloride, Cl | chlorination of the aromatic ring | -1.251 |
| Cc1cc2ccc(S(C)(=O)=O)cc2o1 + nitric acid, O[N+](=O)[O-] -> Cc1cc2ccc(S(C)(=O)=O)c([N+](=O)[O-])c2o1 + water, O | nitration of the aromatic ring with nitric acid | -0.860 |
| Cc1cc2ccc(S(C)(=O)=O)cc2o1 + chlorine, ClCl -> Cc1cc2ccc(S(=O)(=O)CCl)cc2o1 + hydrogen chloride, Cl | chlorination of a saturated carbon | -1.014 |
| Cc1cc2ccc(S(C)(=O)=O)cc2o1 + chlorine, ClCl -> CS(=O)(=O)c1ccc2cc(CCl)oc2c1 + hydrogen chloride, Cl | chlorination of a saturated carbon | -1.055 |
| Cc1cc2ccc(S(C)(=O)=O)cc2o1 + chlorine, ClCl -> Cc1oc2cc(S(C)(=O)=O)ccc2c1Cl + hydrogen chloride, Cl | chlorination of the aromatic ring | -1.156 |
| Cc1ccc2cc(-c3ccccc3)oc2c1 + chlorine, ClCl -> Cc1ccc2cc(-c3ccccc3Cl)oc2c1 + hydrogen chloride, Cl | chlorination of the aromatic ring | -1.179 |
| Cc1ccc2cc(-c3ccccc3)oc2c1 + nitric acid, O[N+](=O)[O-] -> Cc1ccc2cc(-c3ccccc3)oc2c1[N+](=O)[O-] + water, O | nitration of the aromatic ring with nitric acid | -1.090 |
| Cc1ccc2cc(-c3ccccc3)oc2c1 + chlorine, ClCl -> ClCc1ccc2cc(-c3ccccc3)oc2c1 + hydrogen chloride, Cl | chlorination of a saturated carbon | -1.190 |
| Cc1ccc2cc(-c3ccccc3)oc2c1 + chlorine, ClCl -> Cc1ccc2c(Cl)c(-c3ccccc3)oc2c1 + hydrogen chloride, Cl | chlorination of the aromatic ring | -1.141 |
| Cc1ccc2cc(-c3ccccc3)oc2c1 + nitric acid, O[N+](=O)[O-] -> Cc1ccc2cc(-c3ccccc3[N+](=O)[O-])oc2c1 + water, O | nitration of the aromatic ring with nitric acid | -1.059 |
| Cc1ccc2cc(C(=O)O)oc2c1 + chlorine, ClCl -> Cc1cc2oc(C(=O)O)cc2cc1Cl + hydrogen chloride, Cl | chlorination of the aromatic ring | -1.263 |
| Cc1ccc2cc(C(=O)O)oc2c1 + methane, C -> Cc1ccc2cc(C)oc2c1 + formic acid, O=CO | exchange of groups with methane | 0.221 |
| Cc1ccc2cc(C(=O)O)oc2c1 + chlorine, ClCl -> Cc1ccc2cc(C(=O)O)oc2c1Cl + hydrogen chloride, Cl | chlorination of the aromatic ring | -1.205 |
| Cc1ccc2cc(C(=O)O)oc2c1 + chlorine, ClCl -> O=C(O)c1cc2ccc(CCl)cc2o1 + hydrogen chloride, Cl | chlorination of a saturated carbon | -1.160 |
| Cc1ccc2cc(C(=O)O)oc2c1 + methanol, CO -> COC(=O)c1cc2ccc(C)cc2o1 + water, O | esterification with methanol | -0.218 |
| Cc1ccc2cc(C(=O)O)oc2c1 + nitric acid, O[N+](=O)[O-] -> Cc1cc2oc(C(=O)O)cc2cc1[N+](=O)[O-] + water, O | nitration of the aromatic ring with nitric acid | -1.193 |
| Cc1ccc2cc(C(=O)O)oc2c1 -> Cc1ccc2ccoc2c1 + carbon dioxide, O=C=O | loss of carbon dioxide | -0.239 |
| Cc1ccc2cc(C(=O)O)oc2c1 + nitric acid, O[N+](=O)[O-] -> Cc1ccc2c([N+](=O)[O-])c(C(=O)O)oc2c1 + water, O | nitration of the aromatic ring with nitric acid | -0.984 |
| Cc1ccc2cc(C(C)(C)C)oc2c1 + nitric acid, O[N+](=O)[O-] -> Cc1ccc2cc(C(C)(C)C)oc2c1[N+](=O)[O-] + water, O | nitration of the aromatic ring with nitric acid | -1.110 |
| Cc1ccc2cc(C(C)(C)C)oc2c1 + chlorine, ClCl -> Cc1cc2oc(C(C)(C)C)cc2cc1Cl + hydrogen chloride, Cl | chlorination of the aromatic ring | -1.296 |
| Cc1ccc2cc(C(C)(C)C)oc2c1 + nitric acid, O[N+](=O)[O-] -> Cc1cc([N+](=O)[O-])c2cc(C(C)(C)C)oc2c1 + water, O | nitration of the aromatic ring with nitric acid | -1.366 |
| Cc1ccc2cc(C(C)(C)C)oc2c1 + chlorine, ClCl -> CC(C)(C)c1cc2ccc(CCl)cc2o1 + hydrogen chloride, Cl | chlorination of a saturated carbon | -1.198 |
| Cc1ccc2cc(C(C)(C)C)oc2c1 + chlorine, ClCl -> Cc1ccc2cc(C(C)(C)CCl)oc2c1 + hydrogen chloride, Cl | chlorination of a saturated carbon | -1.223 |
| Cc1ccc2cc(C(C)(C)C)oc2c1 + chlorine, ClCl -> Cc1ccc2c(Cl)c(C(C)(C)C)oc2c1 + hydrogen chloride, Cl | chlorination of the aromatic ring | -1.089 |
| Cc1ccc2cc(C(C)(C)C)oc2c1 + methane, C -> isobutane, CC(C)C + Cc1ccc2cc(C)oc2c1 | exchange of groups with methane | 0.202 |